**Molecules in contact (calculated, gas phase, best geometry found, against the relaxed molecules far apart, from a machine-learned potential, ±0.4 kJ/mol)**

| pair | binding energy (kJ/mol) | closest contact |
| --- | --- | --- |
| COCN1CC1 with formaldehyde, C=O | 20.4 | H···O 2.54 Å |
| N/N=C/B(O)O with acetone, CC(C)=O | 33.8 | H···O 1.82 Å |
| F[C@@H]1CO1 with benzene, c1ccccc1 | 15.4 | H···C 2.80 Å |
| C[C@@H](S)Br with trimethylamine, CN(C)C | 30.0 | H···N 1.97 Å |
| CSSC[SiH3] with toluene, Cc1ccccc1 | 23.2 | H···C 2.71 Å |
| O=C/C=N/O with dimethyl sulfide, CSC | 34.9 | H···S 2.24 Å |
| C[C@@H]1O[C@@H]1CN with dimethyl ether, COC | 17.9 | H···O 2.19 Å |
| C=C=CCC=O with hydrogen fluoride, F | 39.4 | O···H 1.69 Å |